# Conformers of O[C@H]([SiH3])[C@H](O)Cc1ccc(C(F)(F)F)cc1 (calculated, gas phase, atoms numbered as in the SMILES, hydrogens last, from a machine-learned potential, ±0.4 kJ/mol)

conformer: shape | ΔE (kJ/mol)
1: H17-O1-C2-Si3 169°; O1-C2-C4-O5 -56°; C2-C4-O5-H23 170°; C2-C4-C6-C7 177°; C4-C6-C7-C8 87°; hydrogen bond O1-H···O5 2.18 Å | 0.0
2: H17-O1-C2-Si3 67°; O1-C2-C4-O5 65°; C2-C4-O5-H23 -175°; C2-C4-C6-C7 175°; C4-C6-C7-C8 -95° | 1.3
3: H17-O1-C2-Si3 -163°; O1-C2-C4-O5 44°; C2-C4-O5-H23 -31°; C2-C4-C6-C7 56°; C4-C6-C7-C8 -99°; hydrogen bond O5-H···O1 2.10 Å | 3.8
4: H17-O1-C2-Si3 -51°; O1-C2-C4-O5 67°; C2-C4-O5-H23 -53°; C2-C4-C6-C7 -61°; C4-C6-C7-C8 -81° | 4.0
5: H17-O1-C2-Si3 53°; O1-C2-C4-O5 -50°; C2-C4-O5-H23 36°; C2-C4-C6-C7 50°; C4-C6-C7-C8 -111°; hydrogen bond O5-H···O1 2.14 Å | 5.2